Enthalpies of isomers, computed (isolated molecules, 298.15 K):

**C7H10N2 (±0.4 kcal/mol)**

isomer,ΔH relative to the lowest isomer listed (kcal/mol)
CCc1cccnc1N,0.0
c1cc2c([nH]1)NCCC2,15.8
CC(C)c1cccnn1,30.0
N#C/C=C(\CN)C1CC1,45.7
C#CC[C@](N)(C#N)CC,51.4
CN(C)C=C=CCC#N,62.5
N#C[C@H]1C[N@@]1C1CCC1,62.5
CN(C)CC=C=CC#N,65.2

**C13H19P (±0.2 kcal/mol)**

isomer,ΔH relative to the lowest isomer listed (kcal/mol)
CP(C)[C@H]1CC[C@@H]1Cc1ccccc1,0.0
CP(C)[C@H]1CC[C@H]1Cc1ccccc1,1.4

**C6H11ClO3S (±0.2 kcal/mol)**

isomer,ΔH relative to the lowest isomer listed (kcal/mol)
CS(=O)(=O)O[C@H]1CCC[C@@H]1Cl,0.0
CS(=O)(=O)O[C@H]1CCC[C@H]1Cl,1.1

**C4H2F6O2 (±0.5 kcal/mol)**

isomer,ΔH relative to the lowest isomer listed (kcal/mol)
O=C(CC(F)(F)F)OC(F)(F)F,0.0
FC(F)(F)O[C@H]1O[C@@H]1C(F)(F)F,36.6

**C7H8ClNO (±0.5 kcal/mol)**

isomer,ΔH relative to the lowest isomer listed (kcal/mol)
Nc1ccc([C@H](O)Cl)cc1,0.0
O[C@H](CCl)c1ccncc1,7.6
NC(=O)/C=C/C=C/C=C\Cl,20.8
ClCC/N=C/c1ccco1,30.1
C/N=C(/CCl)c1ccco1,32.3
C=C[C@H](CCl)O/C=C/C#N,44.3
C=CO[C@H](/C=C\Cl)CC#N,45.2
CC#C[C@](O)(C#N)CCCl,52.8

**C11H15O2P (±0.2 kcal/mol)**

isomer,ΔH relative to the lowest isomer listed (kcal/mol)
COc1ccc([C@H]2O[C@@H]2P(C)C)cc1,0.0
COc1ccc([C@H]2O[C@H]2P(C)C)cc1,1.4